**Geometry (calculated, isolated molecules, Å, at the energy minimum)**

34
C9H15N3O7
N -0.300 -0.757 3.300
H -2.268 0.300 -0.869
O 1.422 0.521 1.409
H -2.287 -0.275 2.956
H -1.416 1.732 -2.660
H 1.795 -1.392 0.689
N 1.868 2.651 0.593
H -0.559 -1.952 0.286
C 0.823 -1.391 2.626
C -0.303 -0.899 0.463
C 1.621 1.206 0.221
C -1.476 -0.828 2.495
H -0.756 -0.599 -4.082
O -1.327 -0.256 1.187
O 0.288 -2.147 -2.075
O 2.437 3.308 -0.265
C -0.203 -0.179 -0.893
H 0.630 -2.464 2.556
H -0.366 1.817 -0.246
O 1.856 -0.665 -1.953
H 0.693 1.632 -1.664
C -1.566 -0.132 -1.580
C 1.020 -0.832 1.226
H 2.527 0.893 -0.292
H -0.073 0.213 3.488
N 0.727 -1.061 -1.727
H -2.587 0.598 -3.313
H -1.883 -1.158 -1.768
O 1.458 3.063 1.659
C -1.594 0.678 -2.866
C 0.409 1.202 -0.706
H -1.756 -1.880 2.379
O -0.584 0.297 -3.784
H 1.730 -1.245 3.208
SMILES: O=[N+]([O-])[C@@H]1C[C@@](CCO)([N+](=O)[O-])[C@@H]2OCNC[C@@H]2O1

34
C9H15N3O7
H -1.133 0.022 1.566
H -2.016 -1.878 0.474
C -0.161 -0.038 1.057
C 0.033 0.103 -1.480
N 1.212 2.109 -2.185
O 1.640 -1.902 -0.792
H -3.150 -2.523 -1.471
O -2.303 -1.108 -2.727
H 1.689 -0.797 3.615
C 1.322 0.891 -1.259
N 1.604 1.167 2.947
H 1.247 2.969 1.944
N 0.535 -2.014 -0.287
H 0.120 -0.480 -2.390
H 2.203 0.366 -1.608
C 0.349 1.382 0.827
H -0.412 1.993 0.333
C -1.815 -1.258 -0.398
H 0.080 -0.025 3.647
O 0.788 3.150 -1.716
C -0.366 -0.781 -0.299
C 0.745 2.025 2.145
H -2.453 -0.374 -0.334
H -1.452 -2.801 -1.864
O 1.514 1.916 -3.351
O 0.099 -3.030 0.222
H -0.161 2.237 2.717
H 2.510 1.081 2.503
O 0.739 -0.777 1.847
H -2.568 -1.588 -3.513
C -2.193 -2.028 -1.648
O 1.528 1.317 0.030
C 1.017 -0.128 3.089
H -0.790 0.801 -1.638
SMILES: O=[N+]([O-])[C@@H]1C[C@@](CCO)([N+](=O)[O-])[C@H]2OCNC[C@H]2O1

34
C9H15N3O7
N -1.813 -1.584 2.094
O -2.871 -1.020 2.271
O -0.525 1.980 -0.349
C -0.963 -1.190 0.913
C 1.835 -0.880 -0.363
C 0.936 0.215 0.223
C 0.091 -0.215 1.411
O 3.296 -0.883 1.493
O -1.806 -0.630 -0.034
C 0.012 0.782 -0.859
H -0.416 0.654 1.823
H -0.923 2.810 -2.191
H 0.701 -0.668 2.188
C -1.106 -0.210 -1.202
H -1.682 0.638 -3.076
H 2.570 -0.389 -1.000
H -3.119 1.596 -0.724
H 3.727 -1.398 2.176
H 1.238 -1.530 -1.002
O 1.748 1.795 1.781
H 3.189 -2.451 0.133
C 2.543 -1.744 0.660
H -0.690 -1.084 -1.716
H -1.773 3.496 -0.780
O -1.318 -2.441 2.813
C -1.449 2.579 -1.260
H -2.990 -0.189 -2.224
O 2.551 1.839 -0.230
C -2.133 0.470 -2.095
N 1.829 1.383 0.643
H 1.823 -2.324 1.246
H 0.596 0.980 -1.767
H -0.535 -2.135 0.569
N -2.573 1.748 -1.563
SMILES: O=[N+]([O-])[C@@H]1C[C@](CCO)([N+](=O)[O-])[C@@H]2OCNC[C@@H]2O1

47
C18H24N2O3
H -2.295 -1.825 1.425
H -1.194 -3.993 1.362
C 0.828 0.102 -0.482
C -1.227 -3.440 2.308
C 0.869 -0.848 2.250
H 0.495 0.067 2.713
C 1.057 -0.975 -1.547
C -1.239 0.824 0.866
C -1.439 2.394 -2.010
O 3.742 -1.649 0.219
H 1.147 5.246 -1.764
C -0.015 3.805 -0.685
H 2.891 -0.058 2.196
H 1.357 -1.928 -1.108
H 0.651 1.031 -1.022
C -1.404 2.096 0.482
C 0.424 4.446 -1.837
H -1.945 2.741 1.167
H 1.828 -0.685 -2.260
N 1.899 0.403 0.461
H 1.070 -1.560 3.044
H -1.610 -1.988 -0.657
H 2.748 0.682 -0.006
H 0.701 -3.637 2.560
C -0.169 -1.388 1.270
C -1.004 3.038 -3.164
C -1.295 -0.988 -0.960
C -0.335 -1.075 -2.162
H -2.200 -0.433 -1.198
C -1.384 -1.954 2.015
C 2.139 -0.478 1.529
H -0.492 -0.224 -2.827
H 0.272 4.562 -3.978
N 2.875 -1.796 1.061
H 0.372 4.101 0.281
H -1.401 2.742 -4.125
C -0.066 4.061 -3.082
H -2.087 -3.801 2.870
C -0.499 -0.316 0.203
H 0.283 -2.224 0.727
O 2.580 -2.868 1.576
H -2.177 1.607 -2.077
H -0.485 -1.981 -2.746
H -1.702 0.571 1.814
H -1.534 -1.419 2.956
C -0.939 2.759 -0.758
O -0.090 -3.746 3.097
SMILES: O=[N+]([O-])[C@@H]1C[C@@H](CCO)[C@]2(/C=C\c3ccccc3)CCC[C@@H]2N1

31
C8H12ClN5O4S
C 1.267 -2.132 0.677
H 1.838 3.625 -1.599
H 0.051 -0.403 -1.085
H -1.853 -1.228 1.153
C -0.595 -1.111 -0.574
O -0.825 2.535 1.687
O 1.561 3.149 1.264
C 0.907 3.100 -1.695
N 0.305 2.928 -2.871
H 1.809 0.778 1.580
C -0.042 -0.229 1.694
H 0.536 -2.842 -1.218
S 0.409 2.351 1.004
C 0.137 -2.418 -0.297
C -1.165 -0.512 0.701
C 0.761 -1.500 1.965
N -1.711 -1.365 -1.545
H -0.556 -3.136 0.142
Cl 2.122 -3.655 1.063
C 0.106 2.507 -0.712
O -1.643 -0.826 -2.642
N -0.975 1.979 -1.286
H 2.012 -1.494 0.205
H -0.486 0.122 2.627
H -1.438 1.934 -3.257
H 1.599 -1.292 2.632
O -2.614 -2.098 -1.180
H 0.113 -2.214 2.475
N 0.886 0.789 1.165
N -0.794 2.262 -2.557
H -1.721 0.396 0.482
SMILES: O=[N+]([O-])[C@@H]1C[C@H](Cl)C[C@@H](NS(=O)(=O)c2cn[nH]n2)C1

31
C8H12ClN5O4S
N 1.967 -1.531 3.014
C -1.454 1.428 -1.053
C 2.767 0.381 3.205
C -0.470 0.728 -0.119
C -1.650 -0.673 -2.423
O -0.682 1.794 2.637
H -2.350 -1.398 -2.837
S 0.618 1.860 2.067
H -1.024 0.287 0.712
C 0.300 -0.367 -0.851
O 0.782 -2.024 -3.150
H -0.904 1.938 -1.848
H 0.965 -0.881 -0.157
N 3.041 -0.898 3.456
N 1.005 -0.790 2.501
Cl -3.521 1.239 -2.795
H -1.208 -1.908 -0.695
O -0.010 -3.557 -1.834
H 1.264 1.964 -0.060
O 1.505 2.953 2.276
N 0.095 -2.401 -2.215
C -0.679 -1.353 -1.467
N 0.442 1.706 0.467
C 1.500 0.444 2.614
H 3.450 1.173 3.450
H -3.033 -0.025 -0.903
H -1.090 -0.228 -3.247
C -2.400 0.415 -1.673
H 0.900 0.074 -1.651
H -2.011 2.180 -0.496
H 1.883 -2.531 3.076
SMILES: O=[N+]([O-])[C@@H]1C[C@H](Cl)C[C@H](NS(=O)(=O)c2cn[nH]n2)C1